Distorted molecules, calculated positions (Å), displacements from the relaxed shape (Å), forces (eV/Å, ±0.009) and work on the way back, half of force times distance (eV). Atoms in the order of the SMILES, hydrogens last

O=C(CC(F)F)O/N=C\Cc1ccccc1

{"atoms": ["O", "C", "C", "C", "F", "F", "O", "N", "C", "C", "C", "C", "C", "C", "C", "C", "H", "H", "H", "H", "H", "H", "H", "H", "H", "H", "H"],
 "positions": [[3.04, -0.31, 1.31], [2.69, -0.22, 0.16], [3.23, -0.85, -1.06], [4.64, -1.31, -0.7], [5.39, -0.25, -0.71], [5.1, -1.99, -1.79], [1.48, 0.41, 0.01], [0.95, 0.41, -1.26], [-0.19, 1.14, -1.41], [-0.8, 1.85, -0.28], [-1.87, 0.84, 0.39], [-3.25, 0.95, -0.06], [-4.21, 0.08, 0.42], [-3.87, -0.83, 1.47], [-2.59, -0.83, 1.95], [-1.56, 0.01, 1.42], [2.63, -1.64, -1.41], [3.23, -0.14, -1.85], [4.72, -1.9, 0.1], [-0.64, 1.04, -2.32], [-0.19, 2.11, 0.58], [-1.34, 2.66, -0.6], [-3.5, 1.69, -0.9], [-5.17, 0.13, 0.12], [-4.6, -1.44, 1.88], [-2.29, -1.52, 2.73], [-0.57, -0.02, 1.85]],
 "displacements": [[-0.03, -0.01, 0.03], [0.08, 0.0, -0.02], [0.01, -0.03, 0.0], [0.02, -0.01, 0.07], [-0.07, -0.01, -0.06], [0.05, 0.05, 0.04], [0.05, -0.04, -0.03], [0.04, -0.02, 0.02], [-0.01, 0.05, -0.08], [0.09, 0.05, -0.07], [0.07, -0.06, 0.0], [0.01, 0.01, 0.01], [0.01, 0.0, -0.04], [0.0, -0.01, 0.01], [-0.03, 0.03, 0.02], [0.04, 0.02, 0.03], [0.03, 0.01, -0.02], [-0.02, -0.04, 0.02], [0.02, 0.0, -0.03], [-0.01, -0.04, -0.01], [-0.02, 0.01, 0.03], [0.02, -0.04, 0.02], [0.03, 0.05, -0.06], [0.06, 0.01, 0.02], [0.01, 0.04, 0.0], [-0.01, 0.03, 0.02], [0.01, 0.02, 0.09]],
 "forces": [[0.72, -0.02, -0.93], [-1.91, -0.36, 1.17], [1.33, 0.16, 1.05], [-2.0, 1.4, -5.45], [1.74, 2.14, 1.35], [0.05, -1.21, -0.29], [-0.83, 1.19, 0.63], [-2.74, 1.14, -2.32], [5.45, -2.05, 4.04], [-1.34, -2.97, 2.49], [-0.94, 2.49, -1.89], [1.09, 0.19, -1.19], [3.12, -0.21, 1.95], [1.0, 1.94, -1.67], [1.43, -0.03, 0.21], [-1.0, -1.07, 0.62], [-0.78, -0.95, 0.02], [0.44, 0.38, -0.44], [0.56, -2.05, 3.48], [-0.97, -0.14, -2.36], [0.63, 0.08, -0.68], [-1.21, 2.04, -0.73], [0.35, -1.12, 1.39], [-2.87, 0.17, -1.1], [-1.27, -1.2, 0.71], [-0.21, 0.12, 0.03], [0.14, -0.06, -0.07]],
 "work": [[0.02], [0.09], [0.0], [0.22], [0.11], [0.03], [0.05], [0.09], [0.24], [0.22], [0.11], [0.0], [0.02], [0.02], [0.02], [0.02], [0.02], [0.02], [0.05], [-0.02], [0.02], [0.06], [0.06], [0.1], [0.03], [0.0], [0.0]]}

Sum of the work: 1.60 eV. Energy above the relaxed shape: 1.62 eV

C/N=C(\C=O)CCC(C)=O

{"atoms": ["C", "N", "C", "C", "O", "C", "C", "C", "C", "O", "H", "H", "H", "H", "H", "H", "H", "H", "H", "H", "H"],
 "positions": [[1.87, 1.79, 0.38], [0.83, 0.85, 0.47], [-0.37, 1.15, 0.42], [-0.9, 2.63, 0.23], [-1.99, 2.91, 0.26], [-1.63, 0.11, 0.32], [-1.01, -1.17, 0.37], [-0.12, -1.6, -1.04], [0.82, -2.69, -0.77], [-0.45, -0.94, -1.98], [2.06, 2.05, -0.7], [1.57, 2.55, 0.94], [2.76, 1.28, 0.8], [-0.19, 3.33, 0.02], [-2.13, 0.26, -0.55], [-2.13, 0.32, 1.22], [-1.88, -2.06, 0.36], [-0.32, -1.48, 1.26], [0.35, -3.73, -0.31], [1.18, -2.85, -1.83], [1.67, -2.32, -0.28]],
 "displacements": [[-0.01, 0.05, -0.03], [0.04, 0.08, 0.06], [0.06, 0.01, 0.06], [-0.01, 0.06, -0.04], [0.07, 0.04, -0.09], [-0.1, 0.0, -0.03], [-0.02, 0.13, 0.02], [0.11, 0.02, -0.11], [0.01, 0.01, 0.06], [0.03, 0.12, -0.01], [-0.06, 0.04, -0.08], [-0.1, -0.11, -0.03], [0.01, 0.01, -0.04], [-0.07, -0.01, -0.08], [0.02, -0.02, -0.02], [0.04, 0.03, 0.0], [-0.07, -0.04, -0.06], [0.01, 0.0, 0.06], [-0.05, -0.14, 0.03], [0.0, 0.11, -0.01], [0.05, 0.02, -0.07]],
 "forces": [[2.06, -2.47, -2.42], [-0.85, -2.91, -0.56], [-3.3, 1.4, -1.22], [6.45, -4.97, 0.45], [-8.56, 1.84, 0.32], [4.74, 2.6, 2.9], [1.24, -7.56, -0.49], [-3.98, 2.48, 5.12], [-0.85, -3.38, -3.26], [1.15, -0.68, -1.59], [-0.1, -0.14, 1.31], [-0.23, 3.91, 2.11], [-0.12, 0.72, -0.3], [2.58, 2.27, -0.63], [-1.67, 0.77, -2.33], [-1.3, 0.19, 0.53], [2.03, 1.97, 0.09], [-1.46, 1.13, -1.43], [1.17, 3.13, -1.1], [-0.03, -0.75, 1.15], [1.0, 0.44, 1.35]],
 "work": [[0.04], [0.15], [0.13], [0.19], [0.28], [0.28], [0.51], [0.48], [0.12], [0.02], [0.05], [0.24], [-0.01], [0.08], [0.0], [0.02], [0.11], [0.05], [0.26], [0.05], [0.02]]}

Sum of the work: 3.05 eV. Energy above the relaxed shape: 3.22 eV

COC[C@@H]1O[C@@H]1OC

{"atoms": ["C", "O", "C", "C", "O", "C", "O", "C", "H", "H", "H", "H", "H", "H", "H", "H", "H", "H"],
 "positions": [[-1.79, 1.12, 2.0], [-0.68, 0.22, 2.37], [-0.09, -0.48, 1.34], [0.75, 0.37, 0.74], [0.21, 1.11, -0.56], [1.26, 0.14, -0.71], [0.82, -1.05, -1.38], [0.73, -0.83, -2.7], [-2.47, 0.48, 1.39], [-1.28, 1.76, 1.63], [-2.28, 1.27, 2.84], [0.4, -1.44, 1.74], [-0.7, -1.1, 0.61], [1.48, 1.15, 1.15], [2.12, 0.51, -1.15], [1.51, -0.47, -3.27], [-0.1, -0.13, -2.92], [0.38, -1.8, -3.22]],
 "displacements": [[-0.04, 0.2, -0.02], [0.1, 0.24, -0.06], [0.03, 0.14, 0.0], [-0.03, 0.02, 0.12], [0.0, 0.02, -0.07], [0.05, 0.03, 0.04], [0.0, -0.01, -0.02], [0.08, 0.02, 0.06], [0.01, 0.03, 0.03], [0.03, -0.01, 0.12], [-0.03, 0.01, -0.08], [-0.09, -0.02, -0.01], [0.13, -0.06, -0.02], [0.07, 0.19, -0.12], [-0.02, -0.02, -0.02], [-0.07, 0.03, -0.05], [0.04, 0.0, 0.04], [0.0, 0.02, -0.04]],
 "forces": [[-2.18, -10.58, 0.48], [-1.76, -0.84, 1.99], [-2.79, -5.64, 2.35], [6.79, 5.25, -7.58], [1.01, -1.2, 1.23], [-4.18, -1.1, 1.2], [1.58, 0.69, 3.53], [-4.63, -1.46, -3.28], [0.4, 1.08, -0.34], [4.17, 8.44, -4.86], [-1.89, 1.36, 3.87], [0.1, 1.64, 0.21], [-0.3, 1.54, 0.41], [-1.67, -1.65, 0.51], [1.77, 0.71, -0.29], [2.58, 0.71, -0.5], [0.29, -0.14, 0.17], [0.72, 1.19, 0.91]],
 "work": [[1.02], [0.25], [0.44], [0.5], [0.06], [0.1], [0.04], [0.3], [-0.01], [0.27], [0.12], [0.02], [0.07], [0.25], [0.02], [0.07], [-0.01], [0.01]]}

Sum of the work: 3.50 eV. Energy above the relaxed shape: 3.32 eV

O=C[C@@H](/C=C\C(F)F)[N+](=O)[O-]

{"atoms": ["O", "C", "C", "C", "C", "C", "F", "F", "N", "O", "O", "H", "H", "H", "H", "H"],
 "positions": [[0.65, 2.01, 0.1], [-0.33, 1.49, 0.54], [-0.83, 0.12, 0.53], [0.27, -0.84, 0.51], [1.3, -1.0, -0.39], [1.28, -0.26, -1.73], [1.75, -1.11, -2.91], [0.07, 0.27, -2.16], [-1.74, 0.03, 1.61], [-2.85, 0.36, 1.45], [-1.41, -0.78, 2.65], [-1.07, 2.19, 0.98], [-1.37, -0.08, -0.31], [0.47, -1.52, 1.26], [2.05, -1.71, -0.19], [1.86, 0.67, -1.87]],
 "displacements": [[-0.04, 0.05, -0.09], [0.05, -0.09, -0.03], [-0.03, 0.01, 0.06], [-0.06, 0.02, 0.04], [0.06, -0.01, 0.1], [-0.01, -0.02, 0.05], [0.02, -0.04, -0.15], [0.02, 0.07, 0.0], [0.02, 0.15, 0.0], [-0.03, -0.12, -0.06], [0.02, 0.03, 0.1], [0.07, -0.06, 0.0], [0.06, -0.12, 0.11], [0.04, -0.06, -0.11], [0.0, -0.01, 0.17], [-0.09, 0.04, -0.12]],
 "forces": [[1.66, -0.76, -0.71], [-1.89, 3.53, 0.5], [3.46, -0.57, 0.35], [3.3, -0.99, -1.81], [-3.79, 2.42, -1.53], [1.43, 0.67, -3.28], [-1.19, 1.45, 3.23], [-0.03, -1.57, 0.95], [0.57, -6.43, 5.73], [-2.19, 1.96, -0.63], [-0.22, 3.27, -3.25], [-0.09, -0.25, 0.21], [-2.06, 0.06, -2.8], [-0.56, -0.85, 2.25], [0.96, -0.81, 0.0], [0.65, -1.15, 0.8]],
 "work": [[0.02], [0.21], [0.04], [0.15], [0.2], [0.1], [0.28], [0.06], [0.48], [0.07], [0.12], [0.0], [0.22], [0.11], [0.0], [0.1]]}

Sum of the work: 2.14 eV. Energy above the relaxed shape: 2.37 eV

CC(=O)C/C=N/CC(F)F

{"atoms": ["C", "C", "O", "C", "C", "N", "C", "C", "F", "F", "H", "H", "H", "H", "H", "H", "H", "H", "H"],
 "positions": [[1.02, 2.47, -2.5], [0.45, 1.93, -1.14], [-0.14, 2.64, -0.38], [0.69, 0.48, -0.94], [0.1, 0.08, 0.36], [-0.72, -0.96, 0.36], [-1.24, -1.31, 1.68], [-0.89, -2.75, 1.97], [0.44, -2.85, 2.14], [-1.49, -3.18, 3.13], [0.63, 1.96, -3.34], [0.73, 3.57, -2.59], [2.1, 2.38, -2.52], [0.3, -0.12, -1.79], [1.82, 0.32, -0.95], [0.4, 0.57, 1.25], [-2.33, -1.29, 1.65], [-0.87, -0.68, 2.48], [-1.2, -3.41, 1.14]],
 "displacements": [[-0.01, -0.04, -0.02], [-0.03, -0.04, 0.05], [-0.03, -0.02, 0.02], [-0.02, -0.01, 0.0], [-0.01, 0.05, 0.01], [-0.01, -0.03, -0.01], [0.0, 0.0, 0.01], [0.0, 0.0, 0.02], [-0.01, 0.03, 0.01], [0.0, -0.04, 0.03], [-0.01, 0.01, -0.01], [-0.04, 0.01, -0.01], [-0.02, -0.02, -0.03], [0.0, -0.03, -0.02], [0.03, 0.0, -0.02], [0.0, 0.0, 0.0], [-0.01, -0.06, 0.0], [-0.02, 0.02, -0.01], [-0.01, 0.02, -0.01]],
 "forces": [[-0.75, 2.1, 1.88], [1.43, 0.44, -3.41], [-0.74, 0.7, 1.19], [1.04, -0.58, 0.06], [-2.1, -4.31, -1.2], [1.7, 2.62, 0.55], [-0.09, -0.2, -0.33], [-0.16, -0.23, 0.09], [0.14, -0.19, 0.1], [0.29, 0.3, -0.65], [-0.55, -0.83, -0.88], [0.51, -1.4, 0.14], [0.27, -0.02, 0.09], [0.04, 0.36, 0.62], [-1.14, 0.18, 0.15], [0.2, 0.71, 1.03], [-0.19, 0.25, 0.01], [0.02, 0.1, 0.23], [0.09, 0.01, 0.31]],
 "work": [[0.06], [0.12], [-0.02], [0.01], [0.1], [0.05], [0.0], [0.0], [0.0], [0.02], [0.0], [0.02], [0.0], [0.01], [0.02], [0.0], [0.01], [0.0], [0.0]]}

Sum of the work: 0.40 eV. Energy above the relaxed shape: 0.43 eV

C[C@@H](C=O)/C=C\CC#N

{"atoms": ["C", "C", "C", "O", "C", "C", "C", "C", "N", "H", "H", "H", "H", "H", "H", "H", "H", "H"],
 "positions": [[1.83, -1.55, 0.51], [0.63, -0.8, -0.05], [-0.47, -1.77, -0.43], [-1.09, -1.71, -1.47], [0.06, 0.16, 0.97], [-0.76, 1.18, 0.71], [-1.32, 1.6, -0.58], [-0.89, 2.89, -1.04], [-0.56, 3.96, -1.32], [1.54, -2.14, 1.38], [2.61, -0.86, 0.81], [2.24, -2.23, -0.23], [0.9, -0.26, -0.95], [-0.71, -2.54, 0.32], [0.35, -0.01, 2.01], [-1.08, 1.82, 1.52], [-2.37, 1.49, -0.66], [-0.94, 0.83, -1.42]],
 "displacements": [[0.0, 0.0, 0.0], [0.0, 0.0, 0.0], [0.0, 0.0, 0.0], [0.0, 0.0, 0.0], [0.0, 0.0, 0.0], [0.0, 0.0, 0.0], [-0.04, 0.07, 0.08], [0.0, 0.0, 0.0], [0.0, 0.0, 0.0], [0.0, 0.0, 0.0], [0.0, 0.0, 0.0], [0.0, 0.0, 0.0], [0.0, 0.0, 0.0], [0.0, 0.0, 0.0], [0.0, 0.0, 0.0], [0.0, 0.0, 0.0], [0.0, 0.0, 0.0], [0.0, 0.0, 0.0]],
 "forces": [[0.03, 0.01, 0.02], [0.0, 0.0, -0.04], [-0.03, 0.02, -0.02], [0.02, -0.02, 0.03], [-0.02, -0.01, -0.16], [-0.06, 0.42, 1.21], [1.6, -3.05, -3.27], [-0.02, 1.05, 0.28], [0.08, -0.03, -0.15], [0.0, 0.0, 0.01], [-0.01, -0.01, 0.0], [0.0, 0.01, 0.0], [-0.01, -0.01, 0.0], [0.0, 0.0, -0.01], [-0.03, 0.03, -0.03], [0.14, -0.11, 0.3], [-0.92, 0.2, 0.26], [-0.77, 1.51, 1.59]],
 "work": [[0.0], [0.0], [0.0], [0.0], [0.0], [0.0], [0.27], [0.0], [0.0], [0.0], [0.0], [0.0], [0.0], [0.0], [0.0], [0.0], [0.0], [0.0]]}

Sum of the work: 0.27 eV. Energy above the relaxed shape: 0.28 eV